Heats of reaction, calculated (isolated molecules, 298.15 K, ±3 kJ/mol)

reaction: type, ΔH (kJ/mol)
CC(C)(C)C1CC(C(=O)O)OC1=O ⇌ CC(C)(C)C1CCOC1=O + O=C=O: loss of carbon dioxide, -32.0
CC(C)(C)C1CC(C(=O)O)OC1=O + C ⇌ CC1CC(C(C)(C)C)C(=O)O1 + O=CO: exchange of groups with methane, 15.9
CC(C)(C)C1CC(C(F)(F)F)C(=O)O1 + C ⇌ CC(C)C + CC1CC(C(F)(F)F)C(=O)O1: exchange of groups with methane, 20.1
CC(C)(C)C1CC(C(F)(F)F)C(=O)O1 + ClCl ⇌ CC(C)(C)C1(Cl)CC(C(F)(F)F)C(=O)O1 + Cl: chlorination of a saturated carbon, -131.1
CC(C)(C)C1CC(C2CC2)C(=O)O1 + C ⇌ CC + CC(C)C1CC(C2CC2)C(=O)O1: exchange of groups with methane, 19.4
CC(C)(C)C1CC(C2CC2)C(=O)O1 + ClCl ⇌ CC(C)(C)C1CC(Cl)(C2CC2)C(=O)O1 + Cl: chlorination of a saturated carbon, -123.0
CC(C)(C)C1CC(C2CC2)OC1=O + ClCl ⇌ CC(C)(C)C1CC(C2CC2Cl)OC1=O + Cl: chlorination of a saturated carbon, -117.0
CC(C)(C)C1CC(C2CC2)OC1=O + ClCl ⇌ CC(C)(C)C1C(=O)OC(C2CC2)C1Cl + Cl: chlorination of a saturated carbon, -119.5